## Calculated vibrations (gas phase, harmonic)

### CO[C@@H]1[C@H](Br)[C@@]1(N)Cl, C4H7BrClNO

Frequencies (harmonic, cm-1): 102, 121, 158, 163, 183, 193, 222, 298, 336, 413, 517, 564, 673, 726, 770, 854, 935, 1010, 1042, 1094, 1098, 1184, 1192, 1252, 1257, 1289, 1334, 1437, 1488, 1502, 1513, 1663, 3022, 3094, 3130, 3158, 3213, 3524, 3615
Zero-point energy: 295 kJ/mol
Entropy at 298.15 K (vibrations below 60 cm^-1 counted as 60): 404.1 J/(mol K)
Rotational constants (GHz): 1.508, 0.833, 0.631

### CO[C@@H](CCOc1nnno1)C(F)F, C6H9F2N3O3

Frequencies (harmonic, cm-1): 28, 54, 65, 75, 107, 126, 170, 189, 224, 247, 266, 301, 343, 370, 406, 497, 552, 600, 675, 685, 730, 757, 778, 837, 858, 967, 1000, 1021, 1033, 1052, 1091, 1110, 1127, 1142, 1169, 1194, 1202, 1242, 1275, 1322, 1337, 1359, 1379, 1413, 1420, 1431, 1445, 1452, 1486, 1494, 1510, 1515, 1530, 1633, 2994, 3011, 3068, 3091, 3110, 3116, 3123, 3154, 3194
Zero-point energy: 450 kJ/mol
Entropy at 298.15 K (vibrations below 60 cm^-1 counted as 60): 488.2 J/(mol K)
Rotational constants (GHz): 1.423, 0.341, 0.299

### C#Cc1nccc(-c2ccc([N+](=O)[O-])cc2)n1, C12H7N3O2

Frequencies (harmonic, cm-1): 30, 52, 56, 81, 126, 139, 168, 245, 250, 290, 332, 397, 417, 451, 477, 501, 518, 532, 570, 637, 662, 668, 674, 676, 710, 744, 773, 810, 851, 855, 858, 883, 894, 988, 1002, 1007, 1008, 1033, 1099, 1116, 1132, 1135, 1200, 1212, 1286, 1314, 1333, 1348, 1385, 1395, 1440, 1467, 1535, 1583, 1600, 1613, 1651, 1655, 2181, 3183, 3201, 3218, 3222, 3236, 3237, 3462
Zero-point energy: 441 kJ/mol
Entropy at 298.15 K (vibrations below 60 cm^-1 counted as 60): 490.7 J/(mol K)
Rotational constants (GHz): 1.373, 0.206, 0.180

### C#CC/C=N/CC#C, C7H7N

Frequencies (harmonic, cm-1): 31, 79, 87, 206, 273, 299, 322, 326, 422, 550, 591, 645, 647, 662, 669, 832, 950, 964, 998, 1016, 1065, 1117, 1235, 1256, 1313, 1360, 1402, 1467, 1488, 1728, 2180, 2183, 2998, 3026, 3044, 3083, 3116, 3464, 3466
Zero-point energy: 302 kJ/mol
Entropy at 298.15 K (vibrations below 60 cm^-1 counted as 60): 386.6 J/(mol K)
Rotational constants (GHz): 10.304, 0.724, 0.697